**Calculated electron affinities of radicals (gas phase, 298.15 K, machine-learned potential, ±0.5 kcal/mol)**

radical	anion	electron affinity (kcal/mol)
CN(C)c1cscc1C[NH]	CN(C)c1cscc1C[NH-]	27.2
N#C[CH]c1c[nH]c2ccccc12	N#C[CH-]c1c[nH]c2ccccc12	35.4
NC(=O)[C]1CCC(F)CC1	NC(=O)[C-]1CCC(F)CC1	36.1
CSCOC(=O)[C](N)Cl	CSCOC(=O)[C-](N)Cl	37.1
CS[CH]C(=O)N(C)CC(F)(F)F	CS[CH-]C(=O)N(C)CC(F)(F)F	43.8
CC(=O)O[CH]S(C)=O	CC(=O)O[CH-]S(C)=O	43.9
[CH2]S(=O)COC(C)=O	[CH2-]S(=O)COC(C)=O	48.2
COC[N]c1cccc(Br)c1	COC[N-]c1cccc(Br)c1	51.0
[O]COC1CCCC1	[O-]COC1CCCC1	53.3
[CH2]C(=O)OCS(C)=O	[CH2-]C(=O)OCS(C)=O	56.5
[CH2]S(=O)(=O)CCCl	[CH2-]S(=O)(=O)CCCl	59.4
N#CCC1=C[N]c2ccccc21	N#CCc1c[n-]c2ccccc12	64.6
O=Cc1ccc2cc([S])oc2c1	O=Cc1ccc2cc([S-])oc2c1	69.3
[NH]C(=O)C1CCC(F)CC1	[NH-]C(=O)C1CCC(F)CC1	70.4
CSc1noc(S(=O)(=O)c2cncc(CC[O])c2)n1	CSc1noc(S(=O)(=O)c2cncc(CC[O-])c2)n1	72.1